## Calculated torsional profiles (isolated molecules, the rest relaxed at each angle, atoms numbered as in the SMILES, hydrogens last, machine-learned potential, ±0.4 kJ/mol)

### CNC(=O)C[SiH3]

C1-N2-C3-O4 angle (degrees): energy (kJ/mol)
0: 0
30: 8
60: 35
90: 57
120: 29
150: 13
180: 10
210: 13
240: 29
270: 57
300: 35
330: 8

### C[P@@H]C1CCC1

C1-P2-C3-C4 angle (degrees): energy (kJ/mol)
0: 15
30: 5
60: 0
90: 7
120: 10
150: 5
180: 2
210: 7
240: 12
270: 5
300: 3
330: 10

### O=C1CC[C@@H]1c1ccc(Cl)cc1

C4-C5-C6-C7 angle (degrees): energy (kJ/mol)
0: 3
30: 0
60: 2
90: 2
120: 2
150: 4
180: 3
210: 0
240: 2
270: 2
300: 2
330: 4

### CS[C@@H]1C(=O)N[C@@H]1c1cccs1

C1-S2-C3-C4 angle (degrees): energy (kJ/mol)
0: 7
30: 0
60: 5
90: 24
120: 32
150: 11
180: 3
210: 8
240: 9
270: 2
300: 3
330: 11